Enthalpies of homolysis (calculated, isolated molecules, 298.15 K, machine-learned potential, ±2 kJ/mol)

COCC(C)[N+](=O)[O-]

{"bond": "C-N", "radicals_formed": "C[CH]COC + O=[N+][O-]", "enthalpy_of_homolysis_kj_per_mol": 262}
{"bond": "C-C", "radicals_formed": "[CH2]OC + C[CH][N+](=O)[O-]", "enthalpy_of_homolysis_kj_per_mol": 348}
{"bond": "C-O", "radicals_formed": "[CH3] + CC(C[O])[N+](=O)[O-]", "enthalpy_of_homolysis_kj_per_mol": 356}
{"bond": "C-O", "radicals_formed": "C[O] + [CH2]C(C)[N+](=O)[O-]", "enthalpy_of_homolysis_kj_per_mol": 362}
{"bond": "C-C", "radicals_formed": "COC[CH][N+](=O)[O-] + [CH3]", "enthalpy_of_homolysis_kj_per_mol": 384}
{"bond": "C-H", "radicals_formed": "CO[CH]C(C)[N+](=O)[O-] + [H]", "enthalpy_of_homolysis_kj_per_mol": 394}
{"bond": "C-H", "radicals_formed": "COC[C](C)[N+](=O)[O-] + [H]", "enthalpy_of_homolysis_kj_per_mol": 395}
{"bond": "C-H", "radicals_formed": "[CH2]OCC(C)[N+](=O)[O-] + [H]", "enthalpy_of_homolysis_kj_per_mol": 406}
{"bond": "C-H", "radicals_formed": "[CH2]C(COC)[N+](=O)[O-] + [H]", "enthalpy_of_homolysis_kj_per_mol": 431}

C#CCC=Cc1cccc(C(C)C)c1

{"bond": "C-H", "radicals_formed": "C#C[CH]C=Cc1cccc(C(C)C)c1 + [H]", "enthalpy_of_homolysis_kj_per_mol": 314}
{"bond": "C-C", "radicals_formed": "C#CCC=Cc1cccc([CH]C)c1 + [CH3]", "enthalpy_of_homolysis_kj_per_mol": 322}
{"bond": "C-H", "radicals_formed": "C#CCC=Cc1cccc([C](C)C)c1 + [H]", "enthalpy_of_homolysis_kj_per_mol": 366}
{"bond": "C-C", "radicals_formed": "C#C[CH2] + [CH]=Cc1cccc(C(C)C)c1", "enthalpy_of_homolysis_kj_per_mol": 375}
{"bond": "C-C", "radicals_formed": "C#CCC=Cc1c[c]ccc1 + C[CH]C", "enthalpy_of_homolysis_kj_per_mol": 421}
{"bond": "C-H", "radicals_formed": "C#CCC=Cc1cccc(C([CH2])C)c1 + [H]", "enthalpy_of_homolysis_kj_per_mol": 425}
{"bond": "C-H", "radicals_formed": "C#CCC=[C]c1cccc(C(C)C)c1 + [H]", "enthalpy_of_homolysis_kj_per_mol": 437}
{"bond": "C-C", "radicals_formed": "[C]#C + [CH2]C=Cc1cccc(C(C)C)c1", "enthalpy_of_homolysis_kj_per_mol": 442}
{"bond": "C-H", "radicals_formed": "C#CC[C]=Cc1cccc(C(C)C)c1 + [H]", "enthalpy_of_homolysis_kj_per_mol": 457}
{"bond": "C-H", "radicals_formed": "C#CCC=Cc1[c]c(C(C)C)ccc1 + [H]", "enthalpy_of_homolysis_kj_per_mol": 467}
{"bond": "C-H", "radicals_formed": "C#CCC=Cc1[c]ccc(C(C)C)c1 + [H]", "enthalpy_of_homolysis_kj_per_mol": 469}
{"bond": "C-H", "radicals_formed": "C#CCC=Cc1cc[c]c(C(C)C)c1 + [H]", "enthalpy_of_homolysis_kj_per_mol": 470}
{"bond": "C-H", "radicals_formed": "C#CCC=Cc1c[c]cc(C(C)C)c1 + [H]", "enthalpy_of_homolysis_kj_per_mol": 470}
{"bond": "C-C", "radicals_formed": "[CH]=CCC#C + CC(C)c1c[c]ccc1", "enthalpy_of_homolysis_kj_per_mol": 491}
{"bond": "C-H", "radicals_formed": "[C]#CCC=Cc1cccc(C(C)C)c1 + [H]", "enthalpy_of_homolysis_kj_per_mol": 558}

CC(C)(CCSC1CCSCC1)c1ncsn1

{"bond": "C-S", "radicals_formed": "CC(C)(CC[S])c1ncsn1 + [CH]1CCSCC1", "enthalpy_of_homolysis_kj_per_mol": 311}
{"bond": "C-S", "radicals_formed": "[CH2]CC(C)(C)c1ncsn1 + [S]C1CCSCC1", "enthalpy_of_homolysis_kj_per_mol": 313}
{"bond": "C-C", "radicals_formed": "C[C](C)c1ncsn1 + [CH2]CSC1CCSCC1", "enthalpy_of_homolysis_kj_per_mol": 319}
{"bond": "C-C", "radicals_formed": "[CH3] + C[C](CCSC1CCSCC1)c1ncsn1", "enthalpy_of_homolysis_kj_per_mol": 321}
{"bond": "C-C", "radicals_formed": "[CH2]C(C)(C)c1ncsn1 + [CH2]SC1CCSCC1", "enthalpy_of_homolysis_kj_per_mol": 353}
{"bond": "C-H", "radicals_formed": "CC(C)(C[CH]SC1CCSCC1)c1ncsn1 + [H]", "enthalpy_of_homolysis_kj_per_mol": 381}
{"bond": "C-H", "radicals_formed": "CC(C)(CCS[C]1CCSCC1)c1ncsn1 + [H]", "enthalpy_of_homolysis_kj_per_mol": 389}
{"bond": "C-H", "radicals_formed": "CC(C)(CCSC1C[CH]SCC1)c1ncsn1 + [H]", "enthalpy_of_homolysis_kj_per_mol": 392}
{"bond": "C-H", "radicals_formed": "CC(C)(CCSC1[CH]CSCC1)c1ncsn1 + [H]", "enthalpy_of_homolysis_kj_per_mol": 412}
{"bond": "C-H", "radicals_formed": "CC(C)([CH]CSC1CCSCC1)c1ncsn1 + [H]", "enthalpy_of_homolysis_kj_per_mol": 413}
{"bond": "C-H", "radicals_formed": "[CH2]C(C)(CCSC1CCSCC1)c1ncsn1 + [H]", "enthalpy_of_homolysis_kj_per_mol": 428}
{"bond": "C-C", "radicals_formed": "C[C](C)CCSC1CCSCC1 + [c]1ncsn1", "enthalpy_of_homolysis_kj_per_mol": 445}
{"bond": "C-H", "radicals_formed": "CC(C)(CCSC1CCSCC1)c1n[c]sn1 + [H]", "enthalpy_of_homolysis_kj_per_mol": 472}

Cc1nc(S(C)(=O)=O)cc(S(C)(=O)=O)n1

{"bond": "C-S", "radicals_formed": "Cc1n[c]cc(S(C)(=O)=O)n1 + C[S](=O)=O", "enthalpy_of_homolysis_kj_per_mol": 304}
{"bond": "C-S", "radicals_formed": "Cc1nc([S](=O)=O)cc(S(C)(=O)=O)n1 + [CH3]", "enthalpy_of_homolysis_kj_per_mol": 308}
{"bond": "C-H", "radicals_formed": "[CH2]c1nc(S(C)(=O)=O)cc(S(C)(=O)=O)n1 + [H]", "enthalpy_of_homolysis_kj_per_mol": 388}
{"bond": "C-H", "radicals_formed": "[CH2]S(=O)(=O)c1cc(S(C)(=O)=O)nc(C)n1 + [H]", "enthalpy_of_homolysis_kj_per_mol": 439}
{"bond": "C-C", "radicals_formed": "[CH3] + CS(=O)(=O)c1cc(S(C)(=O)=O)n[c]n1", "enthalpy_of_homolysis_kj_per_mol": 441}
{"bond": "C-H", "radicals_formed": "Cc1nc(S(C)(=O)=O)[c]c(S(C)(=O)=O)n1 + [H]", "enthalpy_of_homolysis_kj_per_mol": 501}